# Computed bond lengths and angles (gas phase, atoms numbered as in the SMILES, hydrogens last)

## CC(C)(CN)c1nsc(/C=N\[C@H]2CS2)n1

bond: length (Å)
- C1-C2: 1.532
- C2-C3: 1.529
- C2-C4: 1.531
- C4-N5: 1.459
- C2-C6: 1.508
- C6:N7: 1.321
- N7:S8: 1.639
- S8:C9: 1.718
- C9-C10: 1.468
- C10=N11: 1.276
- N11-C12: 1.425
- C12-C13: 1.474
- C13-S14: 1.817
- C9:N15: 1.315
- N15:C6: 1.365
- S14-C12: 1.826
- C1-H16: 1.090
- C1-H17: 1.089
- C1-H18: 1.091
- C3-H19: 1.091
- C3-H20: 1.088
- C3-H21: 1.087
- C4-H22: 1.096
- C4-H23: 1.092
- N5-H24: 1.011
- N5-H25: 1.010
- C10-H26: 1.085
- C12-H27: 1.087
- C13-H28: 1.080
- C13-H29: 1.080

angle: value (degrees)
- C1-C2-C3: 109.7
- C1-C2-C4: 108.6
- C1-C2-C6: 107.8
- C3-C2-C4: 110.8
- C3-C2-C6: 109.2
- C4-C2-C6: 110.8
- C2-C4-N5: 112.7
- C2-C6-N7: 122.4
- C2-C6-N15: 119.6
- N7-C6-N15: 118.0
- C6-N7-S8: 108.7
- N7-S8-C9: 92.6
- S8-C9-C10: 129.2
- S8-C9-N15: 111.1

## CC(=O)N[C@H](O)C(=O)OCN(C)C

bond: length (Å)
- C1-C2: 1.504
- C2=O3: 1.225
- C2-N4: 1.353
- N4-C5: 1.437
- C5-O6: 1.401
- C5-C7: 1.523
- C7=O8: 1.209
- C7-O9: 1.318
- O9-C10: 1.480
- C10-N11: 1.403
- N11-C12: 1.454
- N11-C13: 1.453
- C1-H14: 1.087
- C1-H15: 1.088
- C1-H16: 1.087
- N4-H17: 1.007
- C5-H18: 1.093
- O6-H19: 0.966
- C10-H20: 1.087
- C10-H21: 1.087
- C12-H22: 1.089
- C12-H23: 1.088
- C12-H24: 1.095
- C13-H25: 1.089
- C13-H26: 1.095
- C13-H27: 1.088

angle: value (degrees)
- C1-C2-O3: 122.4
- C1-C2-N4: 116.6
- O3-C2-N4: 121.0
- C2-N4-C5: 119.0
- N4-C5-O6: 113.1
- N4-C5-C7: 107.6
- O6-C5-C7: 107.6
- C5-C7-O8: 123.2
- C5-C7-O9: 111.5
- O8-C7-O9: 125.3
- C7-O9-C10: 115.0
- O9-C10-N11: 110.2
- C10-N11-C12: 113.7
- C10-N11-C13: 113.9

## C[C@H](CCS(C)(=O)=O)C(N)=O

bond: length (Å)
- C1-C2: 1.523
- C2-C3: 1.531
- C3-C4: 1.526
- C4-S5: 1.781
- S5-C6: 1.765
- S5=O7: 1.441
- S5=O8: 1.434
- C2-C9: 1.522
- C9-N10: 1.356
- C9=O11: 1.219
- C1-H12: 1.089
- C1-H13: 1.088
- C1-H14: 1.089
- C2-H15: 1.090
- C3-H16: 1.090
- C3-H17: 1.091
- C4-H18: 1.090
- C4-H19: 1.090
- C6-H20: 1.086
- C6-H21: 1.087
- C6-H22: 1.087
- N10-H23: 1.005
- N10-H24: 1.007

angle: value (degrees)
- C1-C2-C3: 109.9
- C1-C2-C9: 109.7
- C3-C2-C9: 109.0
- C2-C3-C4: 115.2
- C3-C4-S5: 111.8
- C4-S5-C6: 103.6
- C4-S5-O7: 109.1
- C4-S5-O8: 108.3
- C6-S5-O7: 107.2
- C6-S5-O8: 108.3
- O7-S5-O8: 119.2
- C2-C9-N10: 115.3
- C2-C9-O11: 121.7
- N10-C9-O11: 122.9